Electron affinities of radicals, calculated (isolated molecules, 298.15 K, ±0.6 kcal/mol)

{"radical": "[CH2]C(=O)Oc1cc(C(=O)OC)on1", "anion": "[CH2-]C(=O)Oc1cc(C(=O)OC)on1", "electron_affinity_kcal_per_mol": 60.2}